# Calculated tautomers (gas phase, 298.15 K, from a machine-learned potential, ±0.6 kcal/mol)

| tautomer A | tautomer B | ΔH (A to B) (kcal/mol) | ΔG (A to B) (kcal/mol) | B at equilibrium (%) |
| --- | --- | --- | --- | --- |
| COc1cnc(C(N)=O)nc1 | COc1cnc(C(=N)O)nc1 | 10.8 | 11.6 | <1 |
| COc1cnc(Cc2ccccc2)nc1 | COC1=CNC(=Cc2ccccc2)N=C1 | 22.2 | 22.1 | <1 |